Distorted molecules: computed positions (Å) and forces (kcal/mol/Å, ±0.2); atoms in the order of the SMILES, hydrogens last

## C#CC[C@@H]1N[C@H]1SC

Energy above the relaxed shape: 222.1 kcal/mol

{"atoms": ["C", "C", "C", "C", "N", "C", "S", "C", "H", "H", "H", "H", "H", "H", "H", "H", "H"],
 "positions": [[-1.495, -0.914, -2.439], [-0.417, -1.384, -1.918], [0.597, -1.782, -1.289], [0.838, -1.047, 0.051], [-0.434, -0.646, 0.701], [0.286, 0.37, 0.232], [1.21, 1.365, 1.337], [-0.125, 2.491, 1.962], [-2.378, -0.634, -3.162], [1.427, -1.701, -1.712], [0.589, -2.867, -0.877], [1.442, -1.392, 0.83], [-1.058, -0.762, 0.453], [-0.12, 0.853, -0.782], [-0.684, 2.86, 1.336], [-0.645, 1.641, 2.646], [0.279, 2.985, 2.772]],
 "forces": [[62.5, -36.3, 6.4], [-319.7, 120.5, -185.6], [74.8, -120.7, 250.3], [-89.7, 42.9, -7.7], [957.9, 136.0, 452.1], [34.5, 51.7, -88.1], [6.0, 37.0, -2.8], [104.1, -210.7, 174.2], [54.9, -15.9, 47.9], [161.2, 11.3, -100.2], [-10.1, 27.8, -26.0], [33.3, -17.4, 8.0], [-993.1, -199.1, -412.1], [25.3, -17.0, 51.0], [-125.5, 96.6, -145.7], [0.9, 45.3, -42.8], [22.8, 47.9, 21.0]]}

Bond to hydrogen, length, relaxed length, force on H away from its neighbour:
C1–H9 1.175 1.062 -74.5
C3–H10 0.935 1.091 189.4
C3–H11 1.161 1.090 -35.1
C4–H12 1.044 1.081 31.0
N5–H13 0.681 1.017 1093.3
C6–H14 1.194 1.085 -58.8
C8–H15 0.917 1.087 214.9
C8–H16 1.209 1.088 -56.5
C8–H17 1.031 1.086 48.4

## C=C[C@@H](N/C=C/C(=C)C)[Si](C)(C)C

Energy above the relaxed shape: 137.1 kcal/mol

{"atoms": ["C", "C", "C", "N", "C", "C", "C", "C", "C", "Si", "C", "C", "C", "H", "H", "H", "H", "H", "H", "H", "H", "H", "H", "H", "H", "H", "H", "H", "H", "H", "H", "H", "H", "H"],
 "positions": [[-1.567, -2.218, -0.279], [-1.405, -0.806, -0.496], [-0.383, 0.011, 0.4], [0.14, 0.847, -0.419], [1.295, 0.447, -1.103], [1.608, -0.822, -1.273], [2.684, -1.067, -2.365], [2.876, -2.461, -2.568], [3.546, -0.232, -2.941], [-1.592, 1.018, 1.649], [-2.166, -0.413, 2.939], [-2.873, 1.793, 0.799], [-0.46, 2.178, 2.609], [-1.342, -2.685, 0.683], [-2.387, -2.583, -0.735], [-1.858, -0.255, -1.293], [0.157, -0.719, 1.04], [0.366, 1.884, 0.021], [1.811, 1.29, -1.378], [1.031, -1.633, -0.936], [2.354, -3.328, -2.133], [3.91, -2.778, -3.068], [2.932, 0.54, -3.576], [4.414, -0.476, -3.591], [4.024, 0.638, -2.109], [-2.827, 0.086, 3.697], [-2.71, -1.238, 2.488], [-1.316, -0.861, 3.53], [-3.593, 2.4, 1.479], [-3.691, 0.979, 0.339], [-2.533, 2.489, 0.244], [-1.015, 2.711, 3.436], [-0.194, 3.028, 1.888], [0.425, 1.816, 2.968]],
 "forces": [[21.1, 126.7, 27.9], [37.6, -102.1, 72.3], [-174.5, -103.4, 88.5], [132.7, 200.8, -47.9], [-54.2, -2.2, 31.8], [65.6, 22.8, -84.2], [-90.4, -227.0, 107.2], [63.1, 27.7, -15.3], [88.4, 224.9, -41.3], [74.7, -109.2, 71.1], [10.9, 33.5, 7.5], [-188.5, -87.6, 71.5], [-66.3, 71.6, -36.0], [16.5, 4.6, -10.2], [-53.8, -41.0, -44.0], [-4.6, 0.7, -10.3], [11.0, 11.4, -10.9], [-15.5, -73.8, -31.1], [35.8, 30.1, -31.8], [-9.6, -18.2, 5.6], [-3.6, 22.4, -1.4], [-57.9, 16.3, 14.4], [23.2, -23.9, 17.0], [-20.1, -17.5, 16.6], [-26.1, -56.1, -45.4], [9.1, -11.7, -13.2], [-2.5, 1.8, -3.8], [-14.2, 14.1, -17.4], [28.3, -24.7, -12.2], [58.3, 51.8, 14.2], [48.3, 102.3, -113.7], [11.6, -15.2, -17.2], [-4.4, -20.2, 20.2], [49.9, -29.4, 21.4]]}

Bond to hydrogen, length, relaxed length, force on H away from its neighbour:
C1–H14 1.093 1.084 -7.5
C1–H15 1.007 1.079 78.6
C2–H16 1.070 1.086 10.0
C3–H17 1.111 1.101 -8.4
N4–H18 1.149 1.006 -81.6
C5–H19 1.026 1.084 51.3
C6–H20 1.051 1.081 21.1
C8–H21 1.102 1.081 -16.5
C8–H22 1.191 1.081 -60.6
C9–H23 1.173 1.091 -37.1
C9–H24 1.112 1.087 -21.6
C9–H25 1.295 1.090 -76.5
C11–H26 1.123 1.090 -19.5
C11–H27 1.086 1.091 1.5
C11–H28 1.128 1.091 -25.4
C12–H29 1.162 1.091 -37.6
C12–H30 1.242 1.091 -77.6
C12–H31 0.953 1.090 158.2
C13–H32 1.130 1.091 -25.5
C13–H33 1.146 1.091 -28.7
C13–H34 1.021 1.091 61.2

## CO/C(C)=N/Cc1ccc(F)cc1

Energy above the relaxed shape: 27.1 kcal/mol

{"atoms": ["C", "O", "C", "C", "N", "C", "C", "C", "C", "C", "F", "C", "C", "H", "H", "H", "H", "H", "H", "H", "H", "H", "H", "H", "H"],
 "positions": [[-0.083, 1.085, -3.631], [1.038, 0.514, -2.848], [0.74, -0.185, -1.761], [1.996, -0.714, -1.162], [-0.482, -0.402, -1.455], [-0.652, -1.296, -0.31], [-0.612, -0.552, 1.0], [-1.259, 0.77, 1.027], [-1.213, 1.508, 2.287], [-0.605, 0.904, 3.363], [-0.617, 1.547, 4.524], [-0.065, -0.338, 3.353], [-0.095, -1.005, 2.094], [0.383, 1.68, -4.408], [-0.681, 1.747, -2.882], [-0.708, 0.286, -3.986], [1.951, -0.42, -0.155], [2.025, -1.829, -1.142], [2.837, -0.358, -1.565], [-1.667, -1.72, -0.479], [0.002, -2.192, -0.276], [-1.742, 1.16, 0.142], [-1.67, 2.424, 2.302], [0.447, -0.77, 4.227], [0.424, -2.004, 2.071]],
 "forces": [[3.2, 19.8, 67.0], [-9.8, 29.8, -36.3], [-12.9, -14.0, -27.0], [-71.1, -58.5, 33.1], [25.2, -8.5, 9.9], [-28.9, -14.5, -3.8], [-76.4, 91.1, -93.5], [29.5, -14.0, 64.3], [7.7, -76.7, -89.2], [-7.1, 3.0, 15.3], [0.9, 18.1, 19.4], [13.9, -23.5, -25.4], [73.0, -76.7, 108.1], [-0.7, -2.9, 0.4], [20.0, -25.2, -36.4], [-5.0, -4.4, -4.9], [5.5, 6.7, 37.6], [-3.3, 19.0, -5.1], [67.5, 32.8, -42.4], [11.2, 4.5, 10.7], [1.7, 14.0, -2.9], [1.9, 1.7, 3.2], [-20.2, 48.5, 11.1], [-11.4, 7.5, -13.0], [-14.2, 22.5, 0.0]]}

Bond to hydrogen, length, relaxed length, force on H away from its neighbour:
C1–H14 1.084 1.084 -2.2
C1–H15 1.165 1.087 -48.0
C1–H16 1.075 1.087 7.8
C4–H17 1.050 1.089 37.7
C4–H18 1.116 1.090 -19.2
C4–H19 0.998 1.085 85.7
C6–H20 1.113 1.091 -13.6
C6–H21 1.110 1.094 -10.4
C8–H22 1.081 1.080 -2.9
C9–H23 1.024 1.080 52.6
C12–H24 1.101 1.080 -18.6
C13–H25 1.126 1.082 -26.5